# Reaction enthalpies from bond strengths, computed (isolated molecules, 298.15 K, bond dissociation enthalpies in kJ/mol, ±2 kJ/mol)

c1ccc(Cc2coc(C3CC3)n2)cc1 + O (water) -> OC1CC1 (hydroxycyclopropane) + c1ccc(Cc2cocn2)cc1: ΔH 82 kJ/mol
  broken: C-C in c1ccc(Cc2coc(C3CC3)n2)cc1 512, O-H in O (water) 496
  formed: C-O in OC1CC1 (hydroxycyclopropane) 430, C-H in c1ccc(Cc2cocn2)cc1 496

NC(=O)c1cc(O)ncn1 + Cl (hydrogen chloride) -> NC(=O)c1ncnc(O)c1Cl + [H][H] (hydrogen): ΔH 99 kJ/mol
  broken: C-H in NC(=O)c1cc(O)ncn1 495, Cl-H in Cl (hydrogen chloride) 431
  formed: C-Cl in NC(=O)c1ncnc(O)c1Cl 392, H-H in [H][H] (hydrogen) 435